## Effects of one substituent, computed (isolated molecules, 298.15 K, ±2 kJ/mol)

### Bond dissociation enthalpy

substituent: molecule; product; bond dissociation enthalpy (kJ/mol)
- 4-cyanophenyl: N#Cc1ccc(CCC(N)Br)cc1; N#Cc1ccc([CH]CC(N)Br)cc1 + [H]; 365
- 4-fluorophenyl: NC(Br)CCc1ccc(F)cc1; NC(Br)C[CH]c1ccc(F)cc1 + [H]; 370
- 4-(trifluoromethyl)phenyl: NC(Br)CCc1ccc(C(F)(F)F)cc1; NC(Br)C[CH]c1ccc(C(F)(F)F)cc1 + [H]; 373
- dimethylphosphino: CP(C)CCC(N)Br; CP(C)[CH]CC(N)Br + [H]; 394
- mercapto: NC(Br)CCS; NC(Br)C[CH]S + [H]; 396
- H: CCC(N)Br; [CH2]CC(N)Br + [H]; 425

substituent: molecule; product; bond dissociation enthalpy (kJ/mol)
- dimethylamino: CN(C)c1nc(CO)c[nH]1; CN(C)c1nc(CO)[c][nH]1 + [H]; 491
- vinyl: C=Cc1nc(CO)c[nH]1; C=Cc1nc(CO)[c][nH]1 + [H]; 504
- isopropyl: CC(C)c1nc(CO)c[nH]1; CC(C)c1nc(CO)[c][nH]1 + [H]; 505
- phenyl: OCc1c[nH]c(-c2ccccc2)n1; OCc1[c][nH]c(-c2ccccc2)n1 + [H]; 505
- hydroxymethyl: OCc1c[nH]c(CO)n1; OCc1[c][nH]c(CO)n1 + [H]; 505
- methylthio: CSc1nc(CO)c[nH]1; CSc1nc(CO)[c][nH]1 + [H]; 506
- bromo: OCc1c[nH]c(Br)n1; OCc1[c][nH]c(Br)n1 + [H]; 506
- cyano: N#Cc1nc(CO)c[nH]1; N#Cc1nc(CO)[c][nH]1 + [H]; 507

### Deprotonation enthalpy

substituent: molecule; product; deprotonation enthalpy (kJ/mol)
- carbamoyl: NC(=O)CNC(=O)NCc1ccccc1; NC(=O)C[N-]C(=O)NCc1ccccc1; 1443
- acetamido: CC(=O)NCNC(=O)NCc1ccccc1; CC(=O)NC[N-]C(=O)NCc1ccccc1; 1461
- acetyl: CC(=O)CNC(=O)NCc1ccccc1; CC(=O)C[N-]C(=O)NCc1ccccc1; 1461
- ethynyl: C#CCNC(=O)NCc1ccccc1; C#CC[N-]C(=O)NCc1ccccc1; 1471
- hydroxy: O=C(NCO)NCc1ccccc1; O=C([N-]CO)NCc1ccccc1; 1472
- amino: NCNC(=O)NCc1ccccc1; NC[N-]C(=O)NCc1ccccc1; 1482
- vinyl: C=CCNC(=O)NCc1ccccc1; C=CC[N-]C(=O)NCc1ccccc1; 1486
- methyl: CCNC(=O)NCc1ccccc1; CC[N-]C(=O)NCc1ccccc1; 1496